## Computed enthalpies of isomers of C8H7NO2 (gas phase, 298.15 K, from a machine-learned potential, ±0.009 eV)

isomer: ΔH relative to the lowest isomer listed (eV)
- O=C/C=C/C=N/c1ccco1: 0.000
- O=C/C=C\C=N\c1ccco1: 0.125
- O=C/C=C/C=N\c1ccco1: 0.183
- O=C/C=C\C=N/c1ccco1: 0.338